Calculated enthalpies of isomers (gas phase, 298.15 K)

**C10H16O4 (±0.6 kcal/mol)**

| isomer | enthalpy above the lowest of these (kcal/mol) |
| --- | --- |
| CC(=O)O[C@H]1CCCC[C@H]1OC(C)=O | 0.0 |
| CC(C)(C)[C@@H]1C(=O)OC[C@H]1CC(=O)O | 0.5 |
| COC(=O)[C@@H]1CCCC[C@H]1OC(C)=O | 5.1 |
| COC(=O)[C@@H]1CCC[C@@H](OC(C)=O)C1 | 5.2 |
| CC(=O)O[C@@H]1COC(=O)[C@H]1C(C)(C)C | 7.6 |
| COC(=O)[C@@H]1CCCC[C@H]1C(=O)OC | 9.3 |
| CC(=O)O[C@@H]1C(=O)OC[C@H]1C(C)(C)C | 10.5 |
| COC(=O)[C@@H]1CCC[C@H](C(=O)OC)C1 | 10.6 |

**C18H20N2O2S (±0.3 kcal/mol)**

| isomer | enthalpy above the lowest of these (kcal/mol) |
| --- | --- |
| O=C(O)[C@@H]1CC[C@]2(/C=C/n3cnc4ccccc43)CCC[C@@H]2S1 | 0.0 |
| O=C(O)[C@@H]1CC[C@@]2(/C=C/n3cnc4ccccc43)CCC[C@H]2S1 | 0.0 |
| O=C(O)[C@@H]1CC[C@@]2(/C=C/n3cnc4ccccc43)CCC[C@@H]2S1 | 0.9 |
| O=C(O)[C@@H]1CC[C@@]2(/C=C\n3cnc4ccccc43)CCC[C@H]2S1 | 2.4 |

**C12H10ClF4N3O2S (±0.3 kcal/mol)**

| isomer | enthalpy above the lowest of these (kcal/mol) |
| --- | --- |
| C#C[C@@]1(F)CC[C@H](NC(=O)c2c(OC(F)(F)F)nsc2Cl)NC1 | 0.0 |
| C#C[C@@]1(F)CC[C@@H](NC(=O)c2c(OC(F)(F)F)nsc2Cl)NC1 | 1.9 |

**C12H17NS (±0.2 kcal/mol)**

| isomer | enthalpy above the lowest of these (kcal/mol) |
| --- | --- |
| S[C@@H]1CCC[C@H](Cc2ccccn2)C1 | 0.0 |
| S[C@@H]1CCC[C@@H](Cc2ccccn2)C1 | 1.3 |

**C9H13Cl (±0.5 kcal/mol)**

| isomer | enthalpy above the lowest of these (kcal/mol) |
| --- | --- |
| C=C(/C=C/C1CCC1)CCl | 0.0 |
| C=CC(C=C)C[C@@H](Cl)C=C | 0.4 |
| C=CC[C@@H]1C[C@H]1/C=C/CCl | 5.4 |
| C=CC/C=C/[C@@H]1C[C@@H]1CCl | 5.4 |
| ClC[C@@H]1C[C@H]1/C=C\C1CC1 | 10.6 |

**C7H14BrN (±0.4 kcal/mol)**

| isomer | enthalpy above the lowest of these (kcal/mol) |
| --- | --- |
| CC[C@@H]1CCC[C@@H](Br)N1 | 0.0 |
| NC[C@@H]1CCCC[C@H]1Br | 1.9 |
| CC(C)(C)C/N=C/CBr | 17.1 |
| CN(C)[C@@H]1CC[C@@H](Br)C1 | 18.3 |
| NCC[C@@H](Br)C1CCC1 | 25.7 |
| CCC1CCN(Br)CC1 | 26.3 |
| C=CCC[C@@H](Br)N(C)C | 27.3 |
| C=C[C@@H](Br)CCN(C)C | 33.7 |